Bond lengths and angles, computed (isolated molecules, atoms numbered as in the SMILES, hydrogens last)

**CC(=O)O[C@@H]1CC(=O)N(C(C)(C)C)C1**

bond: length (Å)
- C1-C2: 1.498
- C2=O3: 1.205
- C2-O4: 1.348
- O4-C5: 1.439
- C5-C6: 1.513
- C6-C7: 1.519
- C7=O8: 1.217
- C7-N9: 1.366
- N9-C10: 1.478
- C10-C11: 1.525
- C10-C12: 1.527
- C10-C13: 1.528
- N9-C14: 1.457
- C14-C5: 1.526

angle: value (degrees)
- C1-C2-O3: 125.7
- C1-C2-O4: 110.9
- O3-C2-O4: 123.4
- C2-O4-C5: 115.3
- O4-C5-C6: 106.8
- O4-C5-C14: 110.4
- C6-C5-C14: 103.8
- C5-C6-C7: 104.7
- C6-C7-O8: 125.1
- C6-C7-N9: 108.1
- O8-C7-N9: 126.8
- C7-N9-C10: 122.6
- C7-N9-C14: 111.9
- C10-N9-C14: 122.8

**CC(=O)O[C@@H]1CC(=O)N(C2CC2)C1**

bond: length (Å)
- C1-C2: 1.498
- C2=O3: 1.204
- C2-O4: 1.348
- O4-C5: 1.439
- C5-C6: 1.517
- C6-C7: 1.520
- C7=O8: 1.212
- C7-N9: 1.368
- N9-C10: 1.424
- C10-C11: 1.494
- C11-C12: 1.502
- N9-C13: 1.451
- C13-C5: 1.527
- C12-C10: 1.504

angle: value (degrees)
- C1-C2-O3: 125.7
- C1-C2-O4: 110.9
- O3-C2-O4: 123.3
- C2-O4-C5: 115.3
- O4-C5-C6: 106.5
- O4-C5-C13: 110.3
- C6-C5-C13: 103.8
- C5-C6-C7: 104.7
- C6-C7-O8: 126.6
- C6-C7-N9: 107.1
- O8-C7-N9: 126.3
- C7-N9-C10: 123.4
- C7-N9-C13: 113.3
- C10-N9-C13: 121.9

**CC(=O)O[C@@H]1CC(=O)N(N(C)C)C1**

bond: length (Å)
- C1-C2: 1.498
- C2=O3: 1.204
- C2-O4: 1.349
- O4-C5: 1.439
- C5-C6: 1.520
- C6-C7: 1.519
- C7=O8: 1.215
- C7-N9: 1.363
- N9-N10: 1.400
- N10-C11: 1.461
- N10-C12: 1.460
- N9-C13: 1.450
- C13-C5: 1.527

angle: value (degrees)
- C1-C2-O3: 125.9
- C1-C2-O4: 110.8
- O3-C2-O4: 123.3
- C2-O4-C5: 115.3
- O4-C5-C6: 106.3
- O4-C5-C13: 110.2
- C6-C5-C13: 104.3
- C5-C6-C7: 104.8
- C6-C7-O8: 127.2
- C6-C7-N9: 106.6
- O8-C7-N9: 126.2
- C7-N9-N10: 125.3
- C7-N9-C13: 114.6
- N10-N9-C13: 119.2

**CC(=O)O[C@@H]1CC(=O)N(S)C1**

bond: length (Å)
- C1-C2: 1.497
- C2=O3: 1.202
- C2-O4: 1.352
- O4-C5: 1.429
- C5-C6: 1.521
- C6-C7: 1.518
- C7=O8: 1.204
- C7-N9: 1.387
- N9-S10: 1.683
- N9-C11: 1.457
- C11-C5: 1.525

angle: value (degrees)
- C1-C2-O3: 126.0
- C1-C2-O4: 111.0
- O3-C2-O4: 123.0
- C2-O4-C5: 115.0
- O4-C5-C6: 114.2
- O4-C5-C11: 107.7
- C6-C5-C11: 104.4
- C5-C6-C7: 104.5
- C6-C7-O8: 127.4
- C6-C7-N9: 106.9
- O8-C7-N9: 125.7
- C7-N9-S10: 123.0
- C7-N9-C11: 113.0
- S10-N9-C11: 122.8

**CC(=O)O[C@@H]1CC(=O)N([N+](=O)[O-])C1**

bond: length (Å)
- C1-C2: 1.497
- C2=O3: 1.203
- C2-O4: 1.355
- O4-C5: 1.434
- C5-C6: 1.517
- C6-C7: 1.517
- C7=O8: 1.195
- C7-N9: 1.412
- N9-N10: 1.393
- N10=O11: 1.207
- N10-O12: 1.220
- N9-C13: 1.457
- C13-C5: 1.527

angle: value (degrees)
- C1-C2-O3: 126.1
- C1-C2-O4: 111.1
- O3-C2-O4: 122.8
- C2-O4-C5: 115.0
- O4-C5-C6: 106.5
- O4-C5-C13: 110.4
- C6-C5-C13: 104.4
- C5-C6-C7: 105.7
- C6-C7-O8: 127.7
- C6-C7-N9: 104.8
- O8-C7-N9: 127.5
- C7-N9-N10: 124.0
- C7-N9-C13: 114.2
- N10-N9-C13: 118.7

**CC(=O)O[C@@H]1CC(=O)N(c2ccccc2)C1**

bond: length (Å)
- C1-C2: 1.498
- C2=O3: 1.204
- C2-O4: 1.350
- O4-C5: 1.438
- C5-C6: 1.513
- C6-C7: 1.517
- C7=O8: 1.211
- C7-N9: 1.378
- N9-C10: 1.409
- C10:C11: 1.399
- C11:C12: 1.388
- C12:C13: 1.391
- C13:C14: 1.388
- C14:C15: 1.390
- N9-C16: 1.457
- C16-C5: 1.525
- C15:C10: 1.397

angle: value (degrees)
- C1-C2-O3: 125.9
- C1-C2-O4: 110.9
- O3-C2-O4: 123.2
- C2-O4-C5: 115.2
- O4-C5-C6: 106.5
- O4-C5-C16: 110.5
- C6-C5-C16: 103.6
- C5-C6-C7: 104.6
- C6-C7-O8: 125.7
- C6-C7-N9: 107.3
- O8-C7-N9: 127.0
- C7-N9-C10: 126.2
- C7-N9-C16: 112.4
- C10-N9-C16: 121.1